**Computed bond dissociation enthalpies (gas phase, 298.15 K, ±0.5 kcal/mol)**

C#CCCC(=O)N(C)CCOC

bond: radicals formed | bond dissociation enthalpy (kcal/mol)
C-C: C#C[CH2] + [CH2]C(=O)N(C)CCOC | 75.4
C-C: C#CCCC(=O)N([CH2])C + [CH2]OC | 79.0
C-O: C#CCCC(=O)N(C)CC[O] + [CH3] | 83.0
C-C: C#CC[CH2] + COCCN(C)[C]=O | 86.4
C-O: C#CCCC(=O)N(C)C[CH2] + C[O] | 86.8
C-N: C#CCCC(=O)[N]CCOC + [CH3] | 89.2
C-H: C#C[CH]CC(=O)N(C)CCOC + [H] | 89.6
C-N: C#CCCC(=O)[N]C + [CH2]COC | 91.2
C-H: C#CCCC(=O)N([CH2])CCOC + [H] | 92.0
C-N: C#CCC[C]=O + C[N]CCOC | 92.4
C-H: C#CCCC(=O)N(C)C[CH]OC + [H] | 95.0
C-H: C#CC[CH]C(=O)N(C)CCOC + [H] | 96.2
C-H: C#CCCC(=O)N(C)[CH]COC + [H] | 96.5
C-H: C#CCCC(=O)N(C)CCO[CH2] + [H] | 96.8
C-C: [C]#C + [CH2]CC(=O)N(C)CCOC | 125.0
C-H: [C]#CCCC(=O)N(C)CCOC + [H] | 132.5

C#CCCC(=O)N(C)C[N+](=O)[O-]

C-N: C#CCCC(=O)N([CH2])C + O=[N+][O-] | 54.5
C-C: C#C[CH2] + [CH2]C(=O)N(C)C[N+](=O)[O-] | 75.9
C-C: C#CC[CH2] + CN([C]=O)C[N+](=O)[O-] | 89.0
C-H: C#C[CH]CC(=O)N(C)C[N+](=O)[O-] + [H] | 89.9
C-N: C#CCCC(=O)[N]C + [CH2][N+](=O)[O-] | 91.9
C-N: C#CCCC(=O)[N]C[N+](=O)[O-] + [CH3] | 92.9
C-H: C#CCCC(=O)N(C)[CH][N+](=O)[O-] + [H] | 94.3
C-N: C#CCC[C]=O + C[N]C[N+](=O)[O-] | 95.0
C-H: C#CC[CH]C(=O)N(C)C[N+](=O)[O-] + [H] | 95.6
C-H: C#CCCC(=O)N([CH2])C[N+](=O)[O-] + [H] | 96.1
C-C: [C]#C + [CH2]CC(=O)N(C)C[N+](=O)[O-] | 125.5
C-H: [C]#CCCC(=O)N(C)C[N+](=O)[O-] + [H] | 133.3

C#CCCN(C)C(=O)C[Si](C)(C)C

C-C: C#C[CH2] + [CH2]N(C)C(=O)C[Si](C)(C)C | 72.3
C-C: C#CCCN(C)[C]=O + [CH2][Si](C)(C)C | 87.1
C-N: C#CCC[N]C(=O)C[Si](C)(C)C + [CH3] | 89.3
C-N: C#CCC[N]C + C[Si](C)(C)C[C]=O | 90.2
C-H: C#C[CH]CN(C)C(=O)C[Si](C)(C)C + [H] | 90.3
C-N: C#CC[CH2] + C[N]C(=O)C[Si](C)(C)C | 90.6
C-Si: C#CCCN(C)C([CH2])=O + C[Si](C)C | 90.8
C-Si: C#CCCN(C)C(=O)C[Si](C)C + [CH3] | 92.7
C-H: C#CCCN([CH2])C(=O)C[Si](C)(C)C + [H] | 92.9
C-H: C#CC[CH]N(C)C(=O)C[Si](C)(C)C + [H] | 95.8
C-H: C#CCCN(C)C(=O)[CH][Si](C)(C)C + [H] | 96.6
C-H: C#CCCN(C)C(=O)C[Si]([CH2])(C)C + [H] | 101.3
C-C: [C]#C + [CH2]CN(C)C(=O)C[Si](C)(C)C | 127.1
C-H: [C]#CCCN(C)C(=O)C[Si](C)(C)C + [H] | 133.0

C#CCCN(C)C(C)=O

C-C: C#C[CH2] + [CH2]N(C)C(C)=O | 70.9
C-C: C#CCCN(C)[C]=O + [CH3] | 86.7
C-N: C#CCC[N]C(C)=O + [CH3] | 89.3
C-H: C#C[CH]CN(C)C(C)=O + [H] | 89.9
C-N: C#CCC[N]C + C[C]=O | 90.3
C-N: C#CC[CH2] + C[N]C(C)=O | 90.9
C-H: C#CCCN([CH2])C(C)=O + [H] | 92.1
C-H: C#CC[CH]N(C)C(C)=O + [H] | 94.2
C-H: C#CCCN(C)C([CH2])=O + [H] | 98.7
C-C: [C]#C + [CH2]CN(C)C(C)=O | 126.3
C-H: [C]#CCCN(C)C(C)=O + [H] | 133.0

C#CCN(C)C(=O)CBr

C-Br: C#CCN(C)C([CH2])=O + [Br] | 65.1
C-N: C#C[CH2] + C[N]C(=O)CBr | 76.3
C-H: C#C[CH]N(C)C(=O)CBr + [H] | 81.9
C-C: C#CCN(C)[C]=O + [CH2]Br | 82.9
C-N: C#CC[N]C(=O)CBr + [CH3] | 90.2
C-N: C#CC[N]C + O=[C]CBr | 90.6
C-H: C#CCN([CH2])C(=O)CBr + [H] | 93.6
C-H: C#CCN(C)C(=O)[CH]Br + [H] | 95.2
C-C: [C]#C + [CH2]N(C)C(=O)CBr | 115.1
C-H: [C]#CCN(C)C(=O)CBr + [H] | 133.2

C#CCN(C)C(=O)CC

C-N: C#C[CH2] + CCC(=O)[N]C | 76.4
C-H: C#C[CH]N(C)C(=O)CC + [H] | 81.9
C-C: C#CCN(C)[C]=O + [CH2]C | 85.4
C-C: C#CCN(C)C([CH2])=O + [CH3] | 87.0
C-N: C#CC[N]C(=O)CC + [CH3] | 89.7
C-N: C#CC[N]C + CC[C]=O | 91.0
C-H: C#CCN([CH2])C(=O)CC + [H] | 92.8
C-H: C#CCN(C)C(=O)[CH]C + [H] | 94.4
C-H: C#CCN(C)C(=O)C[CH2] + [H] | 101.8
C-C: [C]#C + [CH2]N(C)C(=O)CC | 114.6
C-H: [C]#CCN(C)C(=O)CC + [H] | 132.9